Conformers, computed (isolated molecules, atoms numbered as in the SMILES, hydrogens last, ±0.4 kJ/mol)

**FC[C@@H](Br)Cc1ccc(F)cc1**

conformer: shape | ΔE (kJ/mol)
1: F1-C2-C3-Br4 179°; C2-C3-C5-C6 -53°; C3-C5-C6-C7 88° | 0.00
2: F1-C2-C3-Br4 176°; C2-C3-C5-C6 172°; C3-C5-C6-C7 100° | 1.29
3: F1-C2-C3-Br4 -69°; C2-C3-C5-C6 62°; C3-C5-C6-C7 -97° | 3.09
4: F1-C2-C3-Br4 64°; C2-C3-C5-C6 65°; C3-C5-C6-C7 69° | 7.40
5: F1-C2-C3-Br4 64°; C2-C3-C5-C6 173°; C3-C5-C6-C7 -77° | 8.63

**FC[C@@H](Br)Cc1ccccc1**

1: F1-C2-C3-Br4 178°; C2-C3-C5-C6 -53°; C3-C5-C6-C7 88° | 0.00
2: F1-C2-C3-Br4 176°; C2-C3-C5-C6 172°; C3-C5-C6-C7 101° | 0.91
3: F1-C2-C3-Br4 -69°; C2-C3-C5-C6 63°; C3-C5-C6-C7 80° | 2.13
4: F1-C2-C3-Br4 64°; C2-C3-C5-C6 65°; C3-C5-C6-C7 -109° | 5.74
5: F1-C2-C3-Br4 64°; C2-C3-C5-C6 173°; C3-C5-C6-C7 102° | 8.01

**FC[C@@H](Br)OC(F)(F)F**

1: F1-C2-C3-Br4 173°; C2-C3-O5-C6 147°; C3-O5-C6-F7 -62° | 0.00
2: F1-C2-C3-Br4 62°; C2-C3-O5-C6 142°; C3-O5-C6-F7 -65° | 6.03
3: F1-C2-C3-Br4 -61°; C2-C3-O5-C6 144°; C3-O5-C6-F7 -63° | 9.30
4: F1-C2-C3-Br4 171°; C2-C3-O5-C6 -43°; C3-O5-C6-F7 -167° | 13.28

**Fc1ccc([C@@H](Br)CCl)cc1**

1: C4-C5-C6-Br7 113°; C5-C6-C8-Cl9 63° | 0.00
2: C4-C5-C6-Br7 123°; C5-C6-C8-Cl9 171° | 5.47
3: C4-C5-C6-Br7 -45°; C5-C6-C8-Cl9 -62° | 9.13